Relaxed molecules: calculated positions (Å); atoms in the order of the SMILES, hydrogens last

**COCSCSC**

Bonds of each atom but hydrogen, with their lengths:
C1: O2 1.42, H8 1.08, H9 1.10, H10 1.08
O2: C1 1.42, C3 1.40
C3: O2 1.40, S4 1.80, H11 1.10, H12 1.08
S4: C3 1.80, C5 1.81
C5: S4 1.81, S6 1.81, H13 1.09, H14 1.08
S6: C5 1.81, C7 1.81
C7: S6 1.81, H15 1.08, H16 1.09, H17 1.08

{"atoms": ["C", "O", "C", "S", "C", "S", "C", "H", "H", "H", "H", "H", "H", "H", "H", "H", "H"],
 "positions": [[1.3, 0.78, -1.95], [0.71, 0.93, -0.67], [1.38, 0.23, 0.34], [1.21, -1.56, 0.27], [-0.58, -1.7, 0.5], [-1.25, -0.91, 1.98], [-2.04, 0.54, 1.24], [1.32, -0.26, -2.25], [2.33, 1.17, -1.94], [0.71, 1.36, -2.64], [2.46, 0.42, 0.31], [0.97, 0.57, 1.28], [-1.1, -1.29, -0.36], [-0.78, -2.76, 0.56], [-1.33, 1.11, 0.66], [-2.88, 0.23, 0.61], [-2.42, 1.14, 2.06]]}

**CO/C=C(/C)C(F)F**

Bonds of each atom but hydrogen, with their lengths:
C1: O2 1.41, H9 1.09, H10 1.09, H11 1.09
O2: C1 1.41, C3 1.36
C3: O2 1.36, C4 1.34, H12 1.08
C4: C3 1.34, C5 1.50, C6 1.48
C5: C4 1.50, H13 1.09, H14 1.09, H15 1.09
C6: C4 1.48, F7 1.37, F8 1.37, H16 1.09
F7: C6 1.37
F8: C6 1.37

{"atoms": ["C", "O", "C", "C", "C", "C", "F", "F", "H", "H", "H", "H", "H", "H", "H", "H"],
 "positions": [[1.23, 2.31, 0.9], [0.22, 1.53, 0.3], [0.56, 0.23, 0.12], [-0.32, -0.7, -0.27], [0.07, -2.13, -0.48], [-1.73, -0.32, -0.53], [-2.57, -1.07, 0.25], [-2.08, -0.62, -1.82], [0.84, 3.32, 0.99], [1.48, 1.93, 1.89], [2.13, 2.33, 0.28], [1.59, -0.02, 0.32], [-0.51, -2.79, 0.17], [1.13, -2.27, -0.26], [-0.11, -2.44, -1.51], [-1.95, 0.73, -0.36]]}

**C=CCC/N=C/OC**

Bonds of each atom but hydrogen, with their lengths:
C1: C2 1.34, H9 1.08, H10 1.08
C2: C1 1.34, C3 1.49, H11 1.08
C3: C2 1.49, C4 1.53, H12 1.09, H13 1.09
C4: C3 1.53, N5 1.45, H14 1.10, H15 1.09
N5: C4 1.45, C6 1.26
C6: N5 1.26, O7 1.34, H16 1.09
O7: C6 1.34, C8 1.42
C8: O7 1.42, H17 1.09, H18 1.08, H19 1.09

{"atoms": ["C", "C", "C", "C", "N", "C", "O", "C", "H", "H", "H", "H", "H", "H", "H", "H", "H", "H", "H"],
 "positions": [[0.02, -2.33, -2.11], [-0.04, -1.11, -1.57], [-1.3, -0.43, -1.16], [-1.37, -0.19, 0.35], [-0.33, 0.74, 0.76], [0.53, 0.29, 1.57], [1.56, 1.01, 2.04], [1.63, 2.34, 1.55], [0.96, -2.78, -2.38], [-0.88, -2.9, -2.31], [0.88, -0.57, -1.39], [-1.38, 0.54, -1.66], [-2.16, -1.03, -1.46], [-1.3, -1.15, 0.88], [-2.33, 0.26, 0.59], [0.54, -0.72, 1.99], [2.51, 2.78, 2.02], [1.73, 2.35, 0.47], [0.73, 2.89, 1.82]]}

**CC#C[C@H]1C(=O)N[C@H]1C(C)=O**

Bonds of each atom but hydrogen, with their lengths:
C1: C2 1.46, H12 1.09, H13 1.08, H14 1.09
C2: C1 1.46, C3 1.21
C3: C2 1.21, C4 1.44
C4: C3 1.44, C5 1.57, C8 1.57, H15 1.09
C5: C4 1.57, O6 1.19, N7 1.38
O6: C5 1.19
N7: C5 1.38, C8 1.45, H16 1.00
C8: C4 1.57, N7 1.45, C9 1.52, H17 1.09
C9: C8 1.52, C10 1.50, O11 1.20
C10: C9 1.50, H18 1.08, H19 1.09, H20 1.09
O11: C9 1.20

{"atoms": ["C", "C", "C", "C", "C", "O", "N", "C", "C", "C", "O", "H", "H", "H", "H", "H", "H", "H", "H", "H"],
 "positions": [[1.25, 3.0, 0.78], [0.65, 1.92, 0.01], [0.16, 1.02, -0.64], [-0.39, -0.07, -1.4], [0.65, -0.96, -2.16], [1.53, -0.76, -2.94], [0.16, -2.1, -1.56], [-0.73, -1.41, -0.65], [-0.31, -1.46, 0.81], [-1.22, -0.77, 1.79], [0.68, -2.06, 1.14], [1.13, 2.83, 1.85], [2.31, 3.08, 0.57], [0.78, 3.95, 0.54], [-1.19, 0.25, -2.06], [0.66, -2.95, -1.38], [-1.78, -1.7, -0.74], [-0.76, -0.76, 2.77], [-2.17, -1.3, 1.83], [-1.42, 0.25, 1.46]]}

**CS[C@H](O)[C@@H](O)C=O**

Bonds of each atom but hydrogen, with their lengths:
C1: S2 1.80, H9 1.09, H10 1.08, H11 1.09
S2: C1 1.80, C3 1.81
C3: S2 1.81, O4 1.40, C5 1.53, H12 1.09
O4: C3 1.40, H13 0.97
C5: C3 1.53, O6 1.40, C7 1.52, H14 1.09
O6: C5 1.40, H15 0.97
C7: C5 1.52, O8 1.20, H16 1.10
O8: C7 1.20

{"atoms": ["C", "S", "C", "O", "C", "O", "C", "O", "H", "H", "H", "H", "H", "H", "H", "H"],
 "positions": [[0.6, -1.79, -2.13], [-0.19, -1.73, -0.51], [-0.01, 0.05, -0.22], [1.32, 0.47, -0.14], [-0.77, 0.41, 1.06], [-0.1, -0.13, 2.17], [-0.84, 1.92, 1.19], [-0.46, 2.48, 2.18], [1.61, -1.39, -2.06], [0.65, -2.83, -2.42], [0.02, -1.23, -2.86], [-0.45, 0.57, -1.07], [1.67, 0.09, 0.68], [-1.79, 0.03, 0.99], [0.03, 0.61, 2.79], [-1.27, 2.47, 0.34]]}

**CO/C(CCF)=N/C[N+](=O)[O-]**

Bonds of each atom but hydrogen, with their lengths:
C1: O2 1.44, H12 1.08, H13 1.09, H14 1.08
O2: C1 1.44, C3 1.33
C3: O2 1.33, C4 1.51, N7 1.27
C4: C3 1.51, C5 1.51, H15 1.09, H16 1.09
C5: C4 1.51, F6 1.40, H17 1.09, H18 1.09
F6: C5 1.40
N7: C3 1.27, C8 1.42
C8: N7 1.42, N9 1.52, H19 1.08, H20 1.09
N9: C8 1.52, O10 1.22, O11 1.22
O10: N9 1.22
O11: N9 1.22

{"atoms": ["C", "O", "C", "C", "C", "F", "N", "C", "N", "O", "O", "H", "H", "H", "H", "H", "H", "H", "H", "H"],
 "positions": [[-1.09, -1.79, -1.86], [-1.36, -0.59, -1.12], [-0.36, -0.13, -0.37], [-0.81, 1.1, 0.38], [-1.61, 0.73, 1.61], [-0.78, 0.06, 2.51], [0.76, -0.73, -0.35], [1.8, -0.22, 0.48], [2.59, 0.87, -0.22], [3.76, 0.98, 0.11], [2.0, 1.59, -1.01], [-2.0, -2.01, -2.4], [-0.83, -2.6, -1.18], [-0.26, -1.63, -2.54], [-1.45, 1.68, -0.29], [0.04, 1.72, 0.65], [-2.44, 0.07, 1.37], [-1.98, 1.63, 2.11], [2.53, -0.99, 0.7], [1.47, 0.24, 1.41]]}